Proton affinities (calculated, isolated molecules, 298.15 K, from a machine-learned potential, ±0.6 kcal/mol):

**CC(=O)NCB(O)O**

ion formed	atom	proton affinity (kcal/mol)
CC(=[OH+])NCB(O)O	O	215.0

**CCCNC(=O)NCS(C)(=O)=O**

ion formed	atom	proton affinity (kcal/mol)
CCCNC(=[OH+])NCS(C)(=O)=O	O	219.0

**CC#CC(=O)C(=O)SC**

ion formed	atom	proton affinity (kcal/mol)
CC#CC(=O)C(=[OH+])SC	O	201.4
CC#CC(=[OH+])C(=O)SC	O	199.6
CC#CC(=O)C(=O)[SH+]C	S	187.8

**CC(=O)CC(N)CN(C)C**

ion formed	atom	proton affinity (kcal/mol)
CC(=O)CC(N)C[NH+](C)C	N	238.8
CC(=O)CC([NH3+])CN(C)C	N	234.6

**CC(C)(C)c1ccc(C2CC2)cn1**

ion formed	atom	proton affinity (kcal/mol)
CC(C)(C)c1ccc(C2CC2)c[nH+]1	N	233.7

**C=CC=CC(=O)CC(C)=O**

ion formed	atom	proton affinity (kcal/mol)
C=CC=CC(=[OH+])CC(C)=O	O	216.1

**CC(C)(C)c1cccc(C(=O)O)c1**

ion formed	atom	proton affinity (kcal/mol)
CC(C)(C)c1cccc(C(O)=[OH+])c1	O	200.3

**N#Cc1ccc(CC(=O)NCC(N)=O)cc1**

ion formed	atom	proton affinity (kcal/mol)
N#Cc1ccc(CC(=[OH+])NCC(N)=O)cc1	O	218.7
[NH+]#Cc1ccc(CC(=O)NCC(N)=O)cc1	N	199.9

**C#Cc1ccc(-c2ccc(C#N)cc2)[nH]1**

ion formed	atom	proton affinity (kcal/mol)
C#Cc1ccc(-c2ccc(C#[NH+])cc2)[nH]1	N	200.2

**C=Cc1snnc1OC=CCC(=O)C12OCCCCC1CCCS2**

ion formed	atom	proton affinity (kcal/mol)
C=Cc1sn[nH+]c1OC=CCC(=O)C12OCCCCC1CCCS2	N	216.5
C=Cc1s[nH+]nc1OC=CCC(=O)C12OCCCCC1CCCS2	N	209.4
C=Cc1snnc1OC=CCC(=O)C12OCCCCC1CCC[SH+]2	S	203.0
C=Cc1snnc1OC=CCC(=O)C12[OH+]CCCCC1CCCS2	O	202.6

**CC(=O)Nc1cc(N)cc(C2CC2)c1**

ion formed	atom	proton affinity (kcal/mol)
CC(=[OH+])Nc1cc(N)cc(C2CC2)c1	O	219.1
CC(=O)Nc1cc([NH3+])cc(C2CC2)c1	N	216.9